**Computed proton affinities (isolated molecules, 298.15 K, ±2 kJ/mol)**

O=CCC(O)C(=O)NCC(F)(F)F:

| ion formed | atom | proton affinity (kJ/mol) |
| --- | --- | --- |
| O=CCC(O)C(=[OH+])NCC(F)(F)F | O | 884 |
| O=CCC([OH2+])C(=O)NCC(F)(F)F | O | 823 |

O=CCC(O)C(=O)NCCO:

| ion formed | atom | proton affinity (kJ/mol) |
| --- | --- | --- |
| O=CCC(O)C(=[OH+])NCCO | O | 926 |

C#CC(C)C(=O)O:

| ion formed | atom | proton affinity (kJ/mol) |
| --- | --- | --- |
| C#CC(C)C(O)=[OH+] | O | 813 |

C#CCC(CC(=O)O)C(=O)O:

| ion formed | atom | proton affinity (kJ/mol) |
| --- | --- | --- |
| C#CCC(CC(O)=[OH+])C(=O)O | O | 865 |
| C#CCC(CC(=O)O)C(O)=[OH+] | O | 861 |

C#CCC(CCc1ccccc1)C(=O)O:

| ion formed | atom | proton affinity (kJ/mol) |
| --- | --- | --- |
| C#CCC(CCc1ccccc1)C(O)=[OH+] | O | 856 |

C#CCC(Cc1ccc(OC)cc1)C(=O)O:

| ion formed | atom | proton affinity (kJ/mol) |
| --- | --- | --- |
| C#CCC(Cc1ccc(OC)cc1)C(O)=[OH+] | O | 855 |
| C#CCC(Cc1ccc([OH+]C)cc1)C(=O)O | O | 794 |

C=C(C)C(C)C(=O)O:

| ion formed | atom | proton affinity (kJ/mol) |
| --- | --- | --- |
| C=C(C)C(C)C(O)=[OH+] | O | 830 |

C=C(C)C(CB(O)O)C(=O)O:

| ion formed | atom | proton affinity (kJ/mol) |
| --- | --- | --- |
| C=C(C)C(CB(O)O)C(O)=[OH+] | O | 868 |
| C=C(C)C(CB(O)[OH2+])C(=O)O | O | 783 |